Computed positions (Å), relaxed molecules. Atoms in the order of the SMILES, hydrogens last

atom x y z
C1 1.533 2.032 1.804
C2 0.907 2.262 0.430
C3 0.997 3.733 0.027
C4 -0.527 1.834 0.455
C5 -1.194 1.135 -0.476
C6 -0.603 0.668 -1.744
O7 0.334 1.204 -2.304
C8 -1.260 -0.545 -2.395
O9 -1.878 -1.422 -1.478
C10 -1.053 -2.105 -0.628
C11 0.338 -2.033 -0.658
C12 1.075 -2.773 0.266
C13 0.445 -3.576 1.205
C14 -0.948 -3.642 1.219
C15 -1.695 -2.912 0.310
H16 1.017 2.620 2.565
H17 2.580 2.334 1.801
H18 1.480 0.982 2.092
H19 1.441 1.676 -0.315
H20 2.035 4.066 0.049
H21 0.428 4.359 0.716
H22 0.608 3.879 -0.979
H23 -1.076 2.112 1.350
H24 -2.216 0.834 -0.286
H25 -2.061 -0.186 -3.041
H26 -0.518 -1.051 -3.014
H27 0.857 -1.416 -1.375
H28 2.154 -2.713 0.241
H29 1.027 -4.143 1.916
H30 -1.452 -4.265 1.943
H31 -2.774 -2.951 0.306

Bonds of each atom but hydrogen, with their lengths:
C1: C2 1.527, H16 1.091, H17 1.090, H18 1.090
C2: C1 1.527, C3 1.528, C4 1.497, H19 1.088
C3: C2 1.528, H20 1.090, H21 1.091, H22 1.088
C4: C2 1.497, C5 1.342, H23 1.086
C5: C4 1.342, C6 1.475, H24 1.082
C6: C5 1.475, O7 1.216, C8 1.525
O7: C6 1.216
C8: C6 1.525, O9 1.411, H25 1.090, H26 1.091
O9: C8 1.411, C10 1.367
C10: O9 1.367, C11 1.393, C15 1.394
C11: C10 1.393, C12 1.394, H27 1.079
C12: C11 1.394, C13 1.387, H28 1.081
C13: C12 1.387, C14 1.395, H29 1.080
C14: C13 1.395, C15 1.385, H30 1.080
C15: C10 1.394, C14 1.385, H31 1.080

Double bonds: C4=C5, C6=O7
Aromatic bonds: C10:C11, C10:C15, C11:C12, C12:C13, C13:C14, C14:C15

SMILES: CC(C)/C=C\C(=O)COc1ccccc1

---

atom x y z
C1 -0.862 -1.064 2.714
C2 -0.380 -2.050 1.658
C3 0.815 -1.530 0.902
C4 1.083 -1.944 -0.507
C5 0.655 -0.519 -0.222
C6 -0.683 -0.081 -0.653
C7 -1.045 1.180 -0.913
C8 -0.133 2.372 -0.774
C9 0.658 2.572 -2.038
O10 1.804 2.250 -2.206
O11 -0.088 3.137 -3.012
H12 -1.714 -1.457 3.267
H13 -1.161 -0.124 2.250
H14 -0.069 -0.845 3.429
H15 -1.190 -2.272 0.962
H16 -0.113 -2.999 2.128
H17 1.691 -1.363 1.517
H18 2.101 -2.107 -0.825
H19 0.347 -2.581 -0.981
H20 1.438 0.220 -0.301
H21 -1.431 -0.855 -0.786
H22 -2.048 1.375 -1.270
H23 -0.723 3.267 -0.583
H24 0.577 2.235 0.037
H25 0.476 3.182 -3.794

Bonds of each atom but hydrogen, with their lengths:
C1: C2 1.523, H12 1.089, H13 1.090, H14 1.090
C2: C1 1.523, C3 1.507, H15 1.091, H16 1.092
C3: C2 1.507, C4 1.493, C5 1.520, H17 1.083
C4: C3 1.493, C5 1.515, H18 1.079, H19 1.083
C5: C3 1.520, C4 1.515, C6 1.472, H20 1.080
C6: C5 1.472, C7 1.337, H21 1.085
C7: C6 1.337, C8 1.507, H22 1.082
C8: C7 1.507, C9 1.504, H23 1.089, H24 1.087
C9: C8 1.504, O10 1.202, O11 1.351
O10: C9 1.202
O11: C9 1.351, H25 0.965

Double bonds: C6=C7, C9=O10

SMILES: CC[C@H]1C[C@H]1/C=C\CC(=O)O